Isomers (calculated, isolated molecules, 298.15 K, ±1 kJ/mol):

**C6H8BNO3**

isomer	enthalpy above the lowest of these (kJ/mol)
C#CC/C=N/C(=O)CB(O)O	0.0
C#CC/C=N\C(=O)CB(O)O	1.7

**C9H10N2O2**

isomer	enthalpy above the lowest of these (kJ/mol)
CNc1cc(C=O)ccc1/C=N/O	0.0
CNc1cc(C=O)ccc1/C=N\O	22.3

**C13H9N3O3**

isomer	enthalpy above the lowest of these (kJ/mol)
C#Cc1ncc(/C=N/c2cocc2/C=C/C(N)=O)o1	0.0
C#Cc1ncc(/C=N/c2cocc2/C=C\C(N)=O)o1	9.5
C#Cc1ncc(/C=N\c2cocc2/C=C/C(N)=O)o1	12.8
C#Cc1ncc(/C=N\c2cocc2/C=C\C(N)=O)o1	21.7